**Bond strengths (calculated, gas phase, 298.15 K, some bonds left out, machine-learned potential, ±0.6 kcal/mol)**

**CS(=O)(=O)c1cccc(C(=O)OCCl)c1**

bond: radicals formed, bond dissociation enthalpy (kcal/mol)
C-H: CS(=O)(=O)c1[c]c(C(=O)OCCl)ccc1 + [H], 115.3
C-H: CS(=O)(=O)c1cc[c]c(C(=O)OCCl)c1 + [H], 114.8
C-H: CS(=O)(=O)c1[c]ccc(C(=O)OCCl)c1 + [H], 114.7
C-H: CS(=O)(=O)c1c[c]cc(C(=O)OCCl)c1 + [H], 113.7
C-C: CS(=O)(=O)c1c[c]ccc1 + O=[C]OCCl, 108.1
C-H: [CH2]S(=O)(=O)c1cccc(C(=O)OCCl)c1 + [H], 104.4
C-H: CS(=O)(=O)c1cccc(C(=O)O[CH]Cl)c1 + [H], 98.6
C-O: CS(=O)(=O)c1cccc([C]=O)c1 + [O]CCl, 97.4
C-O: CS(=O)(=O)c1cccc(C([O])=O)c1 + [CH2]Cl, 87.2
C-S: C[S](=O)=O + O=C(OCCl)c1c[c]ccc1, 82.4
C-Cl: [CH2]OC(=O)c1cccc(S(C)(=O)=O)c1 + [Cl], 82.1
C-S: [CH3] + O=C(OCCl)c1cccc([S](=O)=O)c1, 72.2

**CC(C)CC(=O)Oc1ccccc1**

C-H: CC(C)CC(=O)Oc1[c]cccc1 + [H], 114.1
C-H: CC(C)CC(=O)Oc1cc[c]cc1 + [H], 113.4
C-H: CC(C)CC(=O)Oc1c[c]ccc1 + [H], 112.9
C-H: [CH2]C(C)CC(=O)Oc1ccccc1 + [H], 102.1
C-O: CC(C)CC([O])=O + [c]1ccccc1, 100.2
C-H: C[C](C)CC(=O)Oc1ccccc1 + [H], 97.2
C-H: CC(C)[CH]C(=O)Oc1ccccc1 + [H], 94.4
C-C: [CH3] + C[CH]CC(=O)Oc1ccccc1, 89.3
C-C: C[CH]C + [CH2]C(=O)Oc1ccccc1, 84.9
C-O: CC(C)C[C]=O + [O]c1ccccc1, 76.4

**CCC1CCN(S)C(=O)C1**

C-H: [CH2]CC1CCN(S)C(=O)C1 + [H], 101.1
C-H: CCC1[CH]CN(S)C(=O)C1 + [H], 99.9
C-H: C[CH]C1CCN(S)C(=O)C1 + [H], 98.9
C-H: CC[C]1CCN(S)C(=O)C1 + [H], 97.7
C-H: CCC1[CH]C(=O)N(S)CC1 + [H], 93.6
C-H: CCC1C[CH]N(S)C(=O)C1 + [H], 91.9
C-C: [CH3] + [CH2]C1CCN(S)C(=O)C1, 89.7
C-C: [CH2]C + O=C1C[CH]CCN1S, 88.3
S-H: CCC1CCN([S])C(=O)C1 + [H], 75.8
N-S: CCC1CC[N]C(=O)C1 + [SH], 68.7

**CN(C)CNC(=O)C(N)c1ccccc1**

C-H: CN(C)CNC(=O)C(N)c1c[c]ccc1 + [H], 112.5
C-H: CN(C)CNC(=O)C(N)c1[c]cccc1 + [H], 112.5
C-H: CN(C)CNC(=O)C(N)c1cc[c]cc1 + [H], 112.1
N-H: CN(C)C[N]C(=O)C(N)c1ccccc1 + [H], 107.6
N-H: CN(C)CNC(=O)C([NH])c1ccccc1 + [H], 101.5
C-N: CN(C)C[NH] + NC([C]=O)c1ccccc1, 100.0
C-H: CN(C)[CH]NC(=O)C(N)c1ccccc1 + [H], 92.7
C-H: [CH2]N(C)CNC(=O)C(N)c1ccccc1 + [H], 92.5
C-N: [CH2]N(C)C + [NH]C(=O)C(N)c1ccccc1, 92.3
C-C: CN(C)CNC(=O)[CH]N + [c]1ccccc1, 86.4
C-N: [CH3] + C[N]CNC(=O)C(N)c1ccccc1, 80.1
C-H: CN(C)CNC(=O)[C](N)c1ccccc1 + [H], 76.6
C-N: CN(C)CNC(=O)[CH]c1ccccc1 + [NH2], 75.8
C-N: C[N]C + [CH2]NC(=O)C(N)c1ccccc1, 75.6
C-C: CN(C)CN[C]=O + N[CH]c1ccccc1, 70.1

**COC1(NC(=O)c2ccc3ccncc3c2)CNC2CCSC21**

C-H: COC1(NC(=O)c2ccc3[c]cncc3c2)CNC2CCSC21 + [H], 113.6
C-H: COC1(NC(=O)c2c[c]c3ccncc3c2)CNC2CCSC21 + [H], 113.4
C-H: COC1(NC(=O)c2[c]c3cnccc3cc2)CNC2CCSC21 + [H], 111.5
C-H: COC1(NC(=O)c2[c]cc3ccncc3c2)CNC2CCSC21 + [H], 111.1
C-H: COC1(NC(=O)c2ccc3c[c]ncc3c2)CNC2CCSC21 + [H], 108.9
N-H: COC1([N]C(=O)c2ccc3ccncc3c2)CNC2CCSC21 + [H], 106.5
C-H: COC1(NC(=O)c2ccc3ccn[c]c3c2)CNC2CCSC21 + [H], 106.1
C-C: COC1(N[C]=O)CNC2CCSC21 + [c]1ccc2ccncc2c1, 101.0
C-H: COC1(NC(=O)c2ccc3ccncc3c2)CNC2[CH]CSC21 + [H], 99.4
C-H: [CH2]OC1(NC(=O)c2ccc3ccncc3c2)CNC2CCSC21 + [H], 96.6
C-H: COC1(NC(=O)c2ccc3ccncc3c2)CNC2CCS[C]21 + [H], 95.3
C-H: COC1(NC(=O)c2ccc3ccncc3c2)CNC2C[CH]SC21 + [H], 95.0
C-N: CO[C]1CNC2CCSC12 + [NH]C(=O)c1ccc2ccncc2c1, 94.8
C-N: COC1([NH])CNC2CCSC21 + O=[C]c1ccc2ccncc2c1, 94.3
N-H: COC1(NC(=O)c2ccc3ccncc3c2)C[N]C2CCSC21 + [H], 93.8
C-H: COC1(NC(=O)c2ccc3ccncc3c2)CN[C]2CCSC21 + [H], 92.1
C-H: COC1(NC(=O)c2ccc3ccncc3c2)[CH]NC2CCSC21 + [H], 91.6
C-O: C[O] + O=C(N[C]1CNC2CCSC12)c1ccc2ccncc2c1, 83.7
C-O: [CH3] + [O]C1(NC(=O)c2ccc3ccncc3c2)CNC2CCSC21, 79.2

**N#CN1CC1**

C-H: N#CN1[CH]C1 + [H], 107.2
C-N: [C]#N + C1C[N]1, 105.9

**COC(C)(OC)c1ccc(Cl)cc1**

C-H: COC(C)(OC)c1c[c]c(Cl)cc1 + [H], 114.3
C-H: COC(C)(OC)c1[c]cc(Cl)cc1 + [H], 113.2
C-H: [CH2]C(OC)(OC)c1ccc(Cl)cc1 + [H], 102.9
C-C: CO[C](C)OC + Clc1cc[c]cc1, 101.1
C-Cl: COC(C)(OC)c1cc[c]cc1 + [Cl], 97.3
C-H: [CH2]OC(C)(OC)c1ccc(Cl)cc1 + [H], 97.2
C-O: [CH3] + COC(C)([O])c1ccc(Cl)cc1, 84.1
C-O: C[O] + CO[C](C)c1ccc(Cl)cc1, 79.9
C-C: CO[C](OC)c1ccc(Cl)cc1 + [CH3], 79.8

**Fc1ccc(C(Cl)CCc2cccs2)cc1**

C-F: [F] + ClC(CCc1cccs1)c1cc[c]cc1, 126.6
C-H: Fc1ccc(C(Cl)CCc2cc[c]s2)cc1 + [H], 117.6
C-H: Fc1ccc(C(Cl)CCc2[c]ccs2)cc1 + [H], 115.5
C-H: Fc1ccc(C(Cl)CCc2c[c]cs2)cc1 + [H], 115.3
C-H: Fc1[c]cc(C(Cl)CCc2cccs2)cc1 + [H], 115.2
C-H: Fc1c[c]c(C(Cl)CCc2cccs2)cc1 + [H], 113.2
C-C: [CH2]CC(Cl)c1ccc(F)cc1 + [c]1cccs1, 109.5
C-C: Fc1cc[c]cc1 + Cl[CH]CCc1cccs1, 101.9
C-H: Fc1ccc(C(Cl)[CH]Cc2cccs2)cc1 + [H], 98.8
C-H: Fc1ccc([C](Cl)CCc2cccs2)cc1 + [H], 86.0
C-H: Fc1ccc(C(Cl)C[CH]c2cccs2)cc1 + [H], 85.1
C-C: Fc1ccc([CH]Cl)cc1 + [CH2]Cc1cccs1, 79.1
C-C: [CH2]C(Cl)c1ccc(F)cc1 + [CH2]c1cccs1, 76.7
C-Cl: Fc1ccc([CH]CCc2cccs2)cc1 + [Cl], 73.2